**Enthalpies of homolysis of CC(=O)CC(O)c1ccc(N)cc1, computed (gas phase, 298.15 K, ±2 kJ/mol)**

bond  radicals formed                   enthalpy of homolysis (kJ/mol)
C-C   [CH3] + Nc1ccc(C(O)C[C]=O)cc1     358
C-C   C[C]=O + [CH2]C(O)c1ccc(N)cc1     363
C-C   [CH2]C(C)=O + Nc1ccc([CH]O)cc1    301
C-O   CC(=O)C[CH]c1ccc(N)cc1 + [OH]     354
C-C   CC(=O)C[CH]O + Nc1cc[c]cc1        416
C-N   CC(=O)CC(O)c1cc[c]cc1 + [NH2]     435
C-H   [CH2]C(=O)CC(O)c1ccc(N)cc1 + [H]  403
C-H   CC(=O)[CH]C(O)c1ccc(N)cc1 + [H]   395
C-H   CC(=O)C[C](O)c1ccc(N)cc1 + [H]    356
O-H   CC(=O)CC([O])c1ccc(N)cc1 + [H]    452
C-H   CC(=O)CC(O)c1[c]cc(N)cc1 + [H]    468
C-H   CC(=O)CC(O)c1c[c]c(N)cc1 + [H]    474
N-H   CC(=O)CC(O)c1ccc([NH])cc1 + [H]   377